**Calculated proton affinities (isolated molecules, 298.15 K, machine-learned potential, ±0.5 kcal/mol)**

**O=[N+]([O-])c1cc(CO)ccc1CO**

ion formed: atom, proton affinity (kcal/mol)
- O=[N+]([O-])c1cc(C[OH2+])ccc1CO: O, 184.5

**OC1CCCCC1c1ccccc1**

- [OH2+]C1CCCCC1c1ccccc1: O, 199.7

**NC(=O)C1CCN([N+](=O)[O-])CC1**

- NC(=[OH+])C1CCN([N+](=O)[O-])CC1: O, 204.0

**C=CN(C)CF**

- C=C[NH+](C)CF: N, 206.6

**Cc1cc(CO)cs1**

- Cc1cc(C[OH2+])cs1: O, 192.6